Isomers, computed (gas phase, 298.15 K):

C12H15NO2 (±1 kJ/mol):

isomer: enthalpy above the lowest of these (kJ/mol)
Cc1ccc(/C=C/C(=O)OCCN)cc1: 0.0
Cc1ccc(/C=C\C(=O)OCCN)cc1: 16.9

C5H10FN (±0.7 kJ/mol):

NCC/C=C/CF: 0.0
NCC/C=C\CF: 5.5

C2HN5O4 (±2 kJ/mol):

O=C(O)n1nnc([N+](=O)[O-])n1: 0.0
O=C(O)n1nnnc1[N+](=O)[O-]: 16.3

C7H16N2O (±1.9 kJ/mol):

CC(C)C[C@@H](CN)C(N)=O: 0.0
CC(=O)CCC(CN)CN: 78.7
CC(=O)C[C@@H](CN)CCN: 84.0
CC(=O)[C@@H](CN)CN(C)C: 126.0
CN(C)[C@@H](CN)C[C@@H]1CO1: 252.8